## Calculated isomers of C11H18O2 (isolated molecules, 298.15 K, machine-learned potential, ±0.01 eV)

| isomer | ΔH relative to the lowest isomer listed (eV) |
| --- | --- |
| O=C1[C@@H](CCO)CC[C@@H]1C1CCC1 | 0.000 |
| O=C1[C@@H](CCO)CC[C@H]1C1CCC1 | 0.020 |